**Computed enthalpies of isomers (gas phase, 298.15 K)**

C7H12OS (±0.19 kcal/mol):

isomer: relative enthalpy (kcal/mol)
- OC[C@H]1CCC=C[C@H]1S: 0.0
- OC[C@H]1CCC=C[C@@H]1S: 0.5

C13H18S (±0.6 kcal/mol):

- C=C[C@H](CC)C[C@@H](C=C)c1cccs1: 41.7
- Cc1ccc([C@@H]2CC[C@@H](S)CC2)cc1: 0.0
- CC(C)(C)/C=C/[C@H]1C[C@H]1c1cccs1: 41.3
- CS/C=C\c1cccc(C(C)(C)C)c1: 18.0